Calculated conformers of CC(=O)[C@](O)(c1csc(/C=N\O)c1)c1nnc[nH]1 (gas phase, atoms numbered as in the SMILES, hydrogens last, from a machine-learned potential, ±0.1 kcal/mol)

conformer	shape	relative energy (kcal/mol)
1	C1-C2-C4-O5 175°; C2-C4-O5-H22 3°; C2-C4-C6-C7 -96°; S8-C9-C10-N11 0°; C10-N11-O12-H25 -180°; hydrogen bond O5-H···O3 1.88 Å	0.00
2	C1-C2-C4-O5 176°; C2-C4-O5-H22 3°; C2-C4-C6-C7 93°; S8-C9-C10-N11 -1°; C10-N11-O12-H25 180°; hydrogen bond O5-H···O3 1.87 Å	0.06
3	C1-C2-C4-O5 175°; C2-C4-O5-H22 2°; C2-C4-C6-C7 -98°; S8-C9-C10-N11 180°; C10-N11-O12-H25 -180°; hydrogen bond O5-H···O3 1.88 Å	1.25
4	C1-C2-C4-O5 175°; C2-C4-O5-H22 3°; C2-C4-C6-C7 -101°; S8-C9-C10-N11 179°; C10-N11-O12-H25 180°; hydrogen bond O5-H···O3 1.88 Å	1.26